Enthalpies of homolysis, calculated (isolated molecules, 298.15 K, some bonds left out, ±0.5 kcal/mol):

**CCCOC(=O)C(N)C(=O)O**

bond	radicals formed	enthalpy of homolysis (kcal/mol)
C-C	CCCO[C]=O + N[CH]C(=O)O	72.1
C-C	CCCOC(=O)[CH]N + O=[C]O	72.4
C-H	CCCOC(=O)[C](N)C(=O)O + [H]	76.4
C-N	CCCOC(=O)[CH]C(=O)O + [NH2]	79.9
C-C	[CH2]C + [CH2]OC(=O)C(N)C(=O)O	91.2
C-C	[CH3] + [CH2]COC(=O)C(N)C(=O)O	91.7
C-O	[CH2]CC + NC(C([O])=O)C(=O)O	92.8
C-H	CC[CH]OC(=O)C(N)C(=O)O + [H]	99.0
C-H	C[CH]COC(=O)C(N)C(=O)O + [H]	99.9
C-O	CCC[O] + NC([C]=O)C(=O)O	101.7
C-H	[CH2]CCOC(=O)C(N)C(=O)O + [H]	102.5
N-H	CCCOC(=O)C([NH])C(=O)O + [H]	104.2
C-O	CCCOC(=O)C(N)[C]=O + [OH]	110.0

**CCCOC(=O)C(N)C(C)(C)C**

bond	radicals formed	enthalpy of homolysis (kcal/mol)
C-C	CCCOC(=O)[CH]N + C[C](C)C	67.8
C-N	CCCOC(=O)[CH]C(C)(C)C + [NH2]	81.1
C-H	CCCOC(=O)[C](N)C(C)(C)C + [H]	81.9
C-C	CCCO[C]=O + CC(C)(C)[CH]N	86.3
C-C	CCCOC(=O)C(N)[C](C)C + [CH3]	86.8
C-C	[CH2]C + [CH2]OC(=O)C(N)C(C)(C)C	89.6
C-C	[CH3] + [CH2]COC(=O)C(N)C(C)(C)C	90.9
C-H	CC[CH]OC(=O)C(N)C(C)(C)C + [H]	98.4
C-H	C[CH]COC(=O)C(N)C(C)(C)C + [H]	99.5
C-O	CCC[O] + CC(C)(C)C(N)[C]=O	99.5
N-H	CCCOC(=O)C([NH])C(C)(C)C + [H]	101.1
C-H	[CH2]CCOC(=O)C(N)C(C)(C)C + [H]	102.1
C-H	[CH2]C(C)(C)C(N)C(=O)OCCC + [H]	102.5

**CCCOC(=O)C(N)C(C)=O**

bond	radicals formed	enthalpy of homolysis (kcal/mol)
C-C	CCCOC(=O)[CH]N + C[C]=O	63.5
C-H	CCCOC(=O)[C](N)C(C)=O + [H]	70.9
C-N	CCCOC(=O)[CH]C(C)=O + [NH2]	79.0
C-C	CCCOC(=O)C(N)[C]=O + [CH3]	85.5
C-C	[CH2]C + [CH2]OC(=O)C(N)C(C)=O	90.1
C-C	[CH3] + [CH2]COC(=O)C(N)C(C)=O	90.9
C-H	[CH2]C(=O)C(N)C(=O)OCCC + [H]	96.0
C-H	CC[CH]OC(=O)C(N)C(C)=O + [H]	98.7
C-H	C[CH]COC(=O)C(N)C(C)=O + [H]	99.3
C-O	CCC[O] + CC(=O)C(N)[C]=O	100.9
C-H	[CH2]CCOC(=O)C(N)C(C)=O + [H]	101.8
N-H	CCCOC(=O)C([NH])C(C)=O + [H]	103.2

**CCCOC(=O)C(N)C(C)C**

bond	radicals formed	enthalpy of homolysis (kcal/mol)
C-C	CCCOC(=O)[CH]N + C[CH]C	69.5
C-H	CCCOC(=O)[C](N)C(C)C + [H]	80.1
C-N	CCCOC(=O)[CH]C(C)C + [NH2]	80.7
C-C	CCCO[C]=O + CC(C)[CH]N	86.7
C-C	C[CH]C(N)C(=O)OCCC + [CH3]	89.3
C-C	[CH2]C + [CH2]OC(=O)C(N)C(C)C	89.5
C-C	[CH3] + [CH2]COC(=O)C(N)C(C)C	90.8
C-H	CCCOC(=O)C(N)[C](C)C + [H]	97.0
C-H	CC[CH]OC(=O)C(N)C(C)C + [H]	99.2
C-H	C[CH]COC(=O)C(N)C(C)C + [H]	99.6
C-O	CCC[O] + CC(C)C(N)[C]=O	99.7
N-H	CCCOC(=O)C([NH])C(C)C + [H]	100.5
C-H	[CH2]CCOC(=O)C(N)C(C)C + [H]	101.9
C-H	[CH2]C(C)C(N)C(=O)OCCC + [H]	101.9